Conformers of COCNc1nn(C#N)nc1F (computed, isolated molecules, atoms numbered as in the SMILES, hydrogens last, ±0.4 kJ/mol)

{"conformer": "1", "shape": "C1-O2-C3-N4 -171°; O2-C3-N4-C5 71°; C3-N4-C5-N6 22°", "energy_above_the_lowest_kj_per_mol": 0.00}
{"conformer": "2", "shape": "C1-O2-C3-N4 -67°; O2-C3-N4-C5 -52°; C3-N4-C5-N6 145°", "energy_above_the_lowest_kj_per_mol": 0.33}
{"conformer": "3", "shape": "C1-O2-C3-N4 -174°; O2-C3-N4-C5 59°; C3-N4-C5-N6 -152°", "energy_above_the_lowest_kj_per_mol": 1.48}
{"conformer": "4", "shape": "C1-O2-C3-N4 70°; O2-C3-N4-C5 67°; C3-N4-C5-N6 21°", "energy_above_the_lowest_kj_per_mol": 2.05}
{"conformer": "5", "shape": "C1-O2-C3-N4 -73°; O2-C3-N4-C5 162°; C3-N4-C5-N6 -15°", "energy_above_the_lowest_kj_per_mol": 3.98}